**Bond dissociation enthalpies (calculated, isolated molecules, 298.15 K, from a machine-learned potential, ±0.6 kcal/mol)**

**CS(=O)(=O)COC(=O)c1ccccc1**

bond,radicals formed,bond dissociation enthalpy (kcal/mol)
C-H,CS(=O)(=O)COC(=O)c1[c]cccc1 + [H] (hydrogen atom),114.2
C-H,CS(=O)(=O)COC(=O)c1c[c]ccc1 + [H] (hydrogen atom),113.3
C-H,CS(=O)(=O)COC(=O)c1cc[c]cc1 + [H] (hydrogen atom),113.0
C-C,CS(=O)(=O)CO[C]=O + [c]1ccccc1 (phenyl radical),109.5
C-H,[CH2]S(=O)(=O)COC(=O)c1ccccc1 + [H] (hydrogen atom),104.5
C-O,CS(=O)(=O)C[O] + O=[C]c1ccccc1,100.4
C-H,CS(=O)(=O)[CH]OC(=O)c1ccccc1 + [H] (hydrogen atom),98.9
C-O,[CH2]S(C)(=O)=O + [O]C(=O)c1ccccc1,87.9
C-S,[CH3] (methyl radical) + O=C(OC[S](=O)=O)c1ccccc1,72.0
C-S,C[S](=O)=O + [CH2]OC(=O)c1ccccc1,67.1

**CS(=O)(=O)c1cccc(C(=O)OCC=O)c1**

bond,radicals formed,bond dissociation enthalpy (kcal/mol)
C-H,CS(=O)(=O)c1[c]c(C(=O)OCC=O)ccc1 + [H] (hydrogen atom),115.3
C-H,CS(=O)(=O)c1[c]ccc(C(=O)OCC=O)c1 + [H] (hydrogen atom),114.7
C-H,CS(=O)(=O)c1cc[c]c(C(=O)OCC=O)c1 + [H] (hydrogen atom),114.5
C-H,CS(=O)(=O)c1c[c]cc(C(=O)OCC=O)c1 + [H] (hydrogen atom),113.6
C-C,CS(=O)(=O)c1c[c]ccc1 + O=[C]OCC=O,109.2
C-H,[CH2]S(=O)(=O)c1cccc(C(=O)OCC=O)c1 + [H] (hydrogen atom),104.4
C-O,CS(=O)(=O)c1cccc([C]=O)c1 + [O]CC=O,101.2
C-H,CS(=O)(=O)c1cccc(C(=O)OC[C]=O)c1 + [H] (hydrogen atom),89.7
C-H,CS(=O)(=O)c1cccc(C(=O)O[CH]C=O)c1 + [H] (hydrogen atom),89.2
C-S,C[S](=O)=O + O=CCOC(=O)c1c[c]ccc1,82.8
C-O,CS(=O)(=O)c1cccc(C([O])=O)c1 + [CH2]C=O,81.3
C-C,[CH2]OC(=O)c1cccc(S(C)(=O)=O)c1 + [CH]=O (formyl radical),80.9
C-S,[CH3] (methyl radical) + O=CCOC(=O)c1cccc([S](=O)=O)c1,72.2

**CS(=O)(=O)c1cccc(C(=O)OCCN)c1**

bond,radicals formed,bond dissociation enthalpy (kcal/mol)
C-H,CS(=O)(=O)c1[c]c(C(=O)OCCN)ccc1 + [H] (hydrogen atom),115.1
C-H,CS(=O)(=O)c1[c]ccc(C(=O)OCCN)c1 + [H] (hydrogen atom),114.5
C-H,CS(=O)(=O)c1cc[c]c(C(=O)OCCN)c1 + [H] (hydrogen atom),114.4
C-H,CS(=O)(=O)c1c[c]cc(C(=O)OCCN)c1 + [H] (hydrogen atom),113.5
C-C,CS(=O)(=O)c1c[c]ccc1 + NCCO[C]=O,107.5
C-H,[CH2]S(=O)(=O)c1cccc(C(=O)OCCN)c1 + [H] (hydrogen atom),104.4
C-O,CS(=O)(=O)c1cccc([C]=O)c1 + NCC[O],101.5
N-H,CS(=O)(=O)c1cccc(C(=O)OCC[NH])c1 + [H] (hydrogen atom),101.2
C-H,CS(=O)(=O)c1cccc(C(=O)O[CH]CN)c1 + [H] (hydrogen atom),98.6
C-O,CS(=O)(=O)c1cccc(C([O])=O)c1 + [CH2]CN,92.0
C-H,CS(=O)(=O)c1cccc(C(=O)OC[CH]N)c1 + [H] (hydrogen atom),89.3
C-N,[CH2]COC(=O)c1cccc(S(C)(=O)=O)c1 + [NH2] (amino radical),87.2
C-C,[CH2]OC(=O)c1cccc(S(C)(=O)=O)c1 + [CH2]N,83.3
C-S,C[S](=O)=O + NCCOC(=O)c1c[c]ccc1,82.8
C-S,[CH3] (methyl radical) + NCCOC(=O)c1cccc([S](=O)=O)c1,72.0